Bond strengths of FCN1CC1, calculated (gas phase, 298.15 K, from a machine-learned potential, ±1.7 kJ/mol)

| bond | radicals formed | bond dissociation enthalpy (kJ/mol) |
| --- | --- | --- |
| C-F | [F] + [CH2]N1CC1 | 472.6 |
| C-H | FCN1[CH]C1 + [H] | 442.0 |
| C-H | F[CH]N1CC1 + [H] | 412.1 |
| C-N | [CH2]F + C1C[N]1 | 357.6 |